Computed bonds broken and formed (gas phase, 298.15 K, bond dissociation enthalpies in kJ/mol, machine-learned potential, ±3 kJ/mol)

CC(C)(C)c1cccc(C=O)c1 + ammonia (N) → formamide (NC=O) + tert-butylbenzene (CC(C)(C)c1ccccc1); broken C-C in CC(C)(C)c1cccc(C=O)c1 415, N-H in ammonia (N) 449; formed C-N in formamide (NC=O) 416, C-H in tert-butylbenzene (CC(C)(C)c1ccccc1) 470; ΔH 864 - 886 = -22 kJ/mol

CC(C)(C)c1cccc(Cc2ccccc2)c1 + hydrogen ([H][H]) → benzylbenzene (c1ccc(Cc2ccccc2)cc1) + isobutane (CC(C)C); broken C-C in CC(C)(C)c1cccc(Cc2ccccc2)c1 412, H-H in hydrogen ([H][H]) 435; formed C-H in benzylbenzene (c1ccc(Cc2ccccc2)cc1) 470, C-H in isobutane (CC(C)C) 405; ΔH 847 - 875 = -28 kJ/mol